# Reaction enthalpies from bond strengths, computed (isolated molecules, 298.15 K, bond dissociation enthalpies in kJ/mol, ±2 kJ/mol)

CS(=O)(=O)C1=CC1N + C → CN + CS(=O)(=O)C1=CC1
Broken: N-C in CS(=O)(=O)C1=CC1N 348, C-H in C 438
Formed: N-C in CN 352, C-H in CS(=O)(=O)C1=CC1 390
ΔH = 786 - 742 = 44 kJ/mol